## Isomers (calculated, isolated molecules, 298.15 K)

### C7H10N2O (±0.02 eV)

isomer: ΔH relative to the lowest isomer listed (eV)
CCC[C@@](O)(C#N)CC#N: 0.000
C#CC[C@@](O)(C#N)N(C)C: 2.011

### C14H24 (±0.01 eV)

C1CC[C@@H]2CC[C@H]3CCCC[C@@]23CC1: 0.000
C1CC[C@@H]2CC[C@@H]3CCCC[C@]23CC1: 0.072
C1CC[C@@H]2CC[C@@H]3CCCC[C@@]23CC1: 0.098
C1CC[C@@H]2CC[C@H]3CCCC[C@]23CC1: 0.397

### C4H5BrO4 (±0.018 eV)

O=C(O)COC(=O)CBr: 0.000
O=C(O)[C@@H](O)C(=O)CBr: 0.270

### C7H12N4O4 (±0.011 eV)

O=[N+]([O-])[C@@H]1CC[C@H](/C=N/O)CN1/C=N/O: 0.000
O=[N+]([O-])[C@@H]1CC[C@H](/C=N\O)CN1/C=N/O: 0.010
O=[N+]([O-])[C@@H]1CC[C@@H](/C=N/O)CN1/C=N/O: 0.029
O=[N+]([O-])[C@@H]1CC[C@@H](/C=N/O)CN1/C=N\O: 0.189

### C5H6O2 (±0.014 eV)

C#CC1COOC1: 0.000
CC#C[C@@H]1COO1: 0.655
C#CC[C@@H]1COO1: 0.694

### C12H13N3O3 (±0.012 eV)

CO/C(CCC#N)=N/Cc1ccc([N+](=O)[O-])cc1: 0.000
CO/C(CCC#N)=N\Cc1ccc([N+](=O)[O-])cc1: 0.099

### C13H18N2OS (±0.03 eV)

O=C(Nc1ccccc1)N[C@@H]1CCCSCC1: 0.000
C[C@@H]1SCCc2cc3c(nc21)[C@@H](CN)OCC3: 0.629
C[C@@H](c1ncccn1)[C@@H]1CC[C@@H]2CCS[C@@H]2O1: 0.715
O=C(Cn1ccnc1)[C@@H]1C[C@H]2CCCS[C@@H]2C1: 0.796
c1nc(CS[C@@]23CC[C@H]4C[C@]42CCCN3)co1: 1.864

### C14H26N2 (±0.011 eV)

CN(C)[C@@H]1CN[C@@H]2[C@@H]3CCCC[C@H]3CC[C@@H]21: 0.000
CN(C)[C@@H]1CN[C@@H]2[C@@H]3CCCC[C@@H]3CC[C@H]21: 0.162
CN(C)[C@@H]1CN[C@@H]2[C@H]1CC[C@@H]1CCCC[C@@H]12: 0.234
CN(C)[C@@H]1CN[C@@H]2[C@@H]3CCCC[C@H]3CC[C@H]21: 0.408